Electron affinities of radicals (calculated, gas phase, 298.15 K, machine-learned potential, ±2 kJ/mol):

radical                                  anion                                     electron affinity (kJ/mol)
CS(=O)(=O)c1cc(C[O])nc(-c2ccccc2)n1      CS(=O)(=O)c1cc(C[O-])nc(-c2ccccc2)n1      270
[CH2]S(=O)(=O)c1cc(CO)nc(-c2ccccc2)n1    [CH2-]S(=O)(=O)c1cc(CO)nc(-c2ccccc2)n1    275
[CH2]S(=O)(=O)c1cc(Cl)nc(S)n1            [CH2-]S(=O)(=O)c1cc(Cl)nc(S)n1            288
[CH2]S(=O)(=O)c1cc(C(F)(F)F)nc(Br)n1     [CH2-]S(=O)(=O)c1cc(C(F)(F)F)nc(Br)n1     310
[CH2]S(=O)(=O)c1cc(F)nc([N+](=O)[O-])n1  [CH2-]S(=O)(=O)c1cc(F)nc([N+](=O)[O-])n1  319
CS(=O)(=O)c1cc(Cl)nc([S])n1              CS(=O)(=O)c1cc(Cl)nc([S-])n1              348